# Computed tautomers (isolated molecules, 298.15 K, ±0.4 to 1 kcal/mol)

tautomer A: tautomer B, ΔH (A to B) (kcal/mol), ΔG (A to B) (kcal/mol)
C#Cc1ccc(C(=C)O)nc1: C#Cc1ccc(C(C)=O)nc1, -8.2, -9.0
COCN(C)C(O)=CN(C)C: COCN(C)C(=O)CN(C)C, -17.3, -17.9
CC#CC=C(O)N=CCO: CC#CCC(=O)N=CCO, -4.4, -5.1
COC(=O)C(CBr)N=O: COC(=O)C(CBr)=NO, -16.4, -16.0
COC(O)=C(CBr)N=O: COC(=O)C(CBr)=NO, -22.8, -23.0
CC(O)=Nc1ccncc1C#N: CC(=O)Nc1ccncc1C#N, -10.5, -11.2
C=C(O)Nc1ccncc1C#N: CC(=O)Nc1ccncc1C#N, -23.7, -24.3
C=C(O)N=c1cc[nH]cc1C#N: CC(=O)Nc1ccncc1C#N, -36.5, -37.2
CC(=O)N=c1cc[nH]cc1C#N: CC(=O)Nc1ccncc1C#N, -19.3, -19.4
CC(C)CCCCC=C(O)O: CC(C)CCCCCC(=O)O, -26.1, -25.8
O=S(=O)(Nc1ccc(N=C(O)c2nnsn2)cc1)c1ccccc1: O=C(Nc1ccc(NS(=O)(=O)c2ccccc2)cc1)c1nnsn1, -13.5, -13.7
O=S(=O)(N=C1C=CC(N=C(O)c2nnsn2)=CC1)c1ccccc1: O=C(Nc1ccc(NS(=O)(=O)c2ccccc2)cc1)c1nnsn1, -39.5, -39.0
O=S(=O)(N=C1C=CC(=NC(O)=C2N=NSN2)C=C1)c1ccccc1: O=C(Nc1ccc(NS(=O)(=O)c2ccccc2)cc1)c1nnsn1, -62.4, -61.7
O=C(N=C1C=CC(=NS(=O)(=O)c2ccccc2)C=C1)C1=NSNN1: O=C(Nc1ccc(NS(=O)(=O)c2ccccc2)cc1)c1nnsn1, -61.3, -60.5
CC(=O)OC1=NC(=CO)C=C1: CC(=O)Oc1ccc(C=O)[nH]1, -11.4, -11.7
CC(=O)OC1=NC(C=O)C=C1: CC(=O)Oc1ccc(C=O)[nH]1, -18.0, -17.4
C=C(O)OC1=NC(=CO)C=C1: CC(=O)Oc1ccc(C=O)[nH]1, -32.3, -33.4
C=C(O)OC1=NC(C=O)C=C1: CC(=O)Oc1ccc(C=O)[nH]1, -36.9, -37.5